Bonds broken and formed, computed (gas phase, 298.15 K, bond dissociation enthalpies in kcal/mol, ±0.6 kcal/mol):

CC(=O)NCC=CC(=O)CCc1ccccc1 + O (water) -> CC(=O)NCC=CC(=O)O + CCc1ccccc1 (ethylbenzene)
Broken: C-C in CC(=O)NCC=CC(=O)CCc1ccccc1 85.4, O-H in O (water) 118.6
Formed: C-O in CC(=O)NCC=CC(=O)O 108.9, C-H in CCc1ccccc1 (ethylbenzene) 101.8
ΔH = 204.0 - 210.7 = -6.7 kcal/mol

CC(=O)NCC=CC(=O)CCl + S (hydrogen sulfide) -> CS (methanethiol) + O=CNCC=CC(=O)CCl
Broken: C-C in CC(=O)NCC=CC(=O)CCl 88.6, S-H in S (hydrogen sulfide) 90.9
Formed: C-S in CS (methanethiol) 74.4, C-H in O=CNCC=CC(=O)CCl 94.4
ΔH = 179.5 - 168.8 = 10.7 kcal/mol

CC(=O)NCC=CC(=O)CF + BrBr (bromine) -> CC(=O)NCC=CBr + O=C(Br)CF
Broken: C-C in CC(=O)NCC=CC(=O)CF 97.7, Br-Br in BrBr (bromine) 46.0
Formed: C-Br in CC(=O)NCC=CBr 80.6, C-Br in O=C(Br)CF 68.8
ΔH = 143.7 - 149.4 = -5.7 kcal/mol

CC(=O)NCC=CC(=O)CN + Cl (hydrogen chloride) -> NCC(=O)C=CCNC(=O)CCl + [H][H] (hydrogen)
Broken: C-H in CC(=O)NCC=CC(=O)CN 98.4, Cl-H in Cl (hydrogen chloride) 103.0
Formed: C-Cl in NCC(=O)C=CCNC(=O)CCl 79.3, H-H in [H][H] (hydrogen) 104.1
ΔH = 201.4 - 183.4 = 18.0 kcal/mol

CC(=O)NCC=CC(=O)CO + BrBr (bromine) -> O=C(Br)CO + CC(=O)NCC=CBr
Broken: C-C in CC(=O)NCC=CC(=O)CO 99.4, Br-Br in BrBr (bromine) 46.0
Formed: C-Br in O=C(Br)CO 69.8, C-Br in CC(=O)NCC=CBr 80.6
ΔH = 145.4 - 150.4 = -5.0 kcal/mol

CC(=O)OCC(=O)C=CCC(F)(F)F + CCl (chloromethane) -> C (methane) + CC(=O)OC(Cl)C(=O)C=CCC(F)(F)F
Broken: H-C in CC(=O)OCC(=O)C=CCC(F)(F)F 89.0, C-Cl in CCl (chloromethane) 83.6
Formed: H-C in C (methane) 104.7, C-Cl in CC(=O)OC(Cl)C(=O)C=CCC(F)(F)F 71.0
ΔH = 172.6 - 175.7 = -3.1 kcal/mol

CC(=O)OCC(=O)C=CCC(N)=O + Cl (hydrogen chloride) -> CC(=O)OCl + CC(=O)C=CCC(N)=O
Broken: O-C in CC(=O)OCC(=O)C=CCC(N)=O 80.9, Cl-H in Cl (hydrogen chloride) 103.0
Formed: O-Cl in CC(=O)OCl 47.0, C-H in CC(=O)C=CCC(N)=O 95.8
ΔH = 183.9 - 142.8 = 41.1 kcal/mol